**Ge14Si12H32: pieces of the silicon-germanium lattice with hydrogen on every open bond (machine-learned potential, ±0.5 kJ/mol), calculated**

| isomer | length × width × height (Å) | relative energy (kJ/mol) |
| --- | --- | --- |
| A | 10.6 × 10.3 × 8.9 | 0 |
| B | 11.8 × 10.3 × 7.1 | 5 |

Isomer A (Å):
Ge -4.116 -1.383 1.383
Si -2.751 -2.752 2.755
Si -2.745 -0.020 0.015
Ge -1.357 -4.126 1.412
Ge -1.361 -1.382 -1.349
Ge -1.358 -1.402 4.122
Ge -1.359 1.348 1.372
Si 0.017 -5.513 2.762
Si 0.001 -2.762 0.020
Si 0.011 -2.751 5.516
Si 0.013 -0.027 -2.726
Si 0.005 -0.017 2.755
Si 0.019 2.719 0.015
Ge 1.386 -6.868 1.383
Ge 1.384 -4.128 -1.340
Ge 1.367 -4.121 4.130
Ge 1.380 -1.393 1.389
Ge 1.380 -1.373 6.873
Ge 1.376 1.341 -1.354
Ge 1.385 1.343 4.123
Si 2.758 -5.510 0.008
Si 2.755 -2.761 2.764
Si 2.747 -0.024 0.014
Si 2.754 -0.003 5.513
Ge 4.110 -4.133 1.383
Ge 4.107 -1.376 4.135
H -5.017 -2.257 0.511
H -5.010 -0.505 2.259
H -3.594 -3.615 3.622
H -3.585 0.844 -0.852
H -2.230 -5.007 0.507
H -2.244 -2.290 -2.215
H -2.230 -0.488 4.996
H -2.243 2.214 2.279
H -0.840 -6.362 3.627
H -0.850 -3.615 6.361
H 0.863 -0.879 -3.588
H -0.836 0.823 -3.593
H 0.875 3.575 0.868
H -0.824 3.593 -0.833
H 0.508 -7.764 0.509
H 2.263 -7.770 2.251
H 0.498 -4.985 -2.246
H 2.247 -3.237 -2.235
H 2.271 -4.996 5.010
H 0.504 -0.495 7.767
H 2.254 -2.243 7.776
H 2.258 2.226 -2.241
H 0.501 2.257 4.973
H 2.257 2.231 3.233
H 3.612 -6.369 -0.849
H 3.616 0.816 0.872
H 3.611 -0.887 -0.825
H 3.609 0.855 6.369
H 5.010 -4.995 2.269
H 5.007 -3.244 0.521
H 5.010 -2.262 4.994
H 5.004 -0.511 3.248


**Ge22H28: pieces of the germanium lattice with hydrogen on every open bond (from a machine-learned potential, ±0.005 eV)**

isomer  length × width × height (Å)  relative energy (eV)
A       10.9 × 10.4 × 7.1            0.00
B       12.0 × 8.4 × 7.2             0.04
C       12.4 × 8.8 × 6.4             0.09

Isomer A (Å):
50
Ge22H28
Ge     -5.596     -0.017      2.824
Ge     -4.203     -1.401      1.427
Ge     -4.210      1.383      4.209
Ge     -2.794     -2.793      2.807
Ge     -2.789     -0.026      0.035
Ge     -2.813     -0.006      5.596
Ge     -2.808      2.766      2.822
Ge     -1.402     -4.208      1.434
Ge     -1.393     -1.400     -1.377
Ge     -1.409     -1.410      4.225
Ge     -1.406      1.389      1.422
Ge      0.001     -5.600      2.813
Ge     -0.026     -2.798      0.038
Ge     -0.011     -2.819      5.597
Ge      0.002     -0.011     -2.767
Ge     -0.023     -0.030      2.806
Ge     -0.009      2.766      0.017
Ge      1.384     -4.212      4.213
Ge      1.392     -1.415      1.421
Ge      1.387      1.384     -1.375
Ge      2.769     -2.814      2.825
Ge      2.768     -0.012      0.020
H      -6.509      0.848      1.957
H      -6.472     -0.903      3.709
H      -5.068     -2.298      0.533
H      -5.099      2.265      5.092
H      -3.676     -3.668      3.708
H      -3.665      0.879     -0.843
H      -1.929      0.865      6.489
H      -3.679     -0.886      6.497
H      -1.921      3.652      3.697
H      -3.665      3.672      1.939
H      -2.298     -5.075      0.540
H      -2.288     -2.292     -2.247
H       0.884     -6.476      1.924
H      -0.862     -6.515      3.679
H       0.876     -3.679     -0.838
H       0.859     -1.938      6.495
H      -0.895     -3.687      6.492
H       0.882     -0.889     -3.655
H      -0.871      0.860     -3.668
H       0.865      0.857      3.692
H       0.855      3.670      0.897
H      -0.898      3.655     -0.853
H       2.266     -5.100      5.097
H       2.275      2.268     -2.258
H       3.660     -1.927      3.694
H       3.671     -3.678      1.943
H       3.666      0.851      0.905
H       3.663     -0.897     -0.849